Computed conformers (isolated molecules, atoms numbered as in the SMILES, hydrogens last, ±0.1 kcal/mol)

C/N=C(\CCN)C1CCC1

{"conformer": "1", "shape": "N2-C3-C4-C5 104°; C3-C4-C5-N6 -61°; C4-C5-N6-H18 65°; N2-C3-C7-C8 106°", "energy_above_the_lowest_kcal_per_mol": 0.00}
{"conformer": "2", "shape": "N2-C3-C4-C5 110°; C3-C4-C5-N6 -62°; C4-C5-N6-H18 65°; N2-C3-C7-C8 27°", "energy_above_the_lowest_kcal_per_mol": 0.22}
{"conformer": "3", "shape": "N2-C3-C4-C5 91°; C3-C4-C5-N6 178°; C4-C5-N6-H18 66°; N2-C3-C7-C8 -2°", "energy_above_the_lowest_kcal_per_mol": 0.69}
{"conformer": "4", "shape": "N2-C3-C4-C5 90°; C3-C4-C5-N6 -180°; C4-C5-N6-H18 178°; N2-C3-C7-C8 -2°", "energy_above_the_lowest_kcal_per_mol": 0.69}
{"conformer": "5", "shape": "N2-C3-C4-C5 89°; C3-C4-C5-N6 -180°; C4-C5-N6-H18 -175°; N2-C3-C7-C8 -106°", "energy_above_the_lowest_kcal_per_mol": 1.00}

C#C/C(=N\O)c1nnn(C)n1

{"conformer": "1", "shape": "C3-N4-O5-H13 180°; C2-C3-C6-N7 -9°", "energy_above_the_lowest_kcal_per_mol": 0.00}
{"conformer": "2", "shape": "C3-N4-O5-H13 -180°; C2-C3-C6-N7 -175°", "energy_above_the_lowest_kcal_per_mol": 0.06}

16
C#C/C(=N\O)c1nnn(C)n1 conformer 1, 0.00 kcal/mol
C 2.650 0.810 -2.462
C 1.881 0.175 -1.785
C 0.965 -0.572 -0.987
N 0.819 -1.850 -1.054
O 1.654 -2.405 -2.003
C 0.126 0.144 -0.021
N 0.300 1.452 0.265
N -0.612 1.749 1.157
N -1.289 0.636 1.372
C -2.399 0.566 2.296
N -0.877 -0.399 0.664
H 3.328 1.372 -3.054
H 1.441 -3.340 -1.943
H -2.490 1.542 2.759
H -3.304 0.315 1.753
H -2.194 -0.194 3.043

16
C#C/C(=N\O)c1nnn(C)n1 conformer 2, 0.06 kcal/mol
C -1.661 0.173 -2.772
C -0.631 0.262 -2.152
C 0.585 0.372 -1.412
N 1.725 0.670 -1.934
O 1.621 0.876 -3.294
C 0.560 0.133 0.033
N 1.614 0.291 0.866
N 1.175 -0.024 2.056
N -0.097 -0.354 1.911
C -0.932 -0.754 3.021
N -0.535 -0.273 0.668
H -2.565 0.093 -3.321
H 2.526 1.083 -3.539
H -1.754 -0.052 3.124
H -1.319 -1.751 2.838
H -0.310 -0.744 3.908

ON[C@@H]1CC[C@@H]2CCNC[C@@H]21

{"conformer": "1", "shape": "H12-O1-N2-C3 126°; O1-N2-C3-C4 -87°; C5 on C6 equatorial; C3 on C11 axial", "energy_above_the_lowest_kcal_per_mol": 0.00}
{"conformer": "2", "shape": "H12-O1-N2-C3 -125°; O1-N2-C3-C4 -166°; C5 on C6 axial; C3 on C11 equatorial", "energy_above_the_lowest_kcal_per_mol": 0.27}
{"conformer": "3", "shape": "H12-O1-N2-C3 93°; O1-N2-C3-C4 54°; hydrogen bond O1-H···N9 1.96 Å", "energy_above_the_lowest_kcal_per_mol": 0.81}
{"conformer": "4", "shape": "H12-O1-N2-C3 126°; O1-N2-C3-C4 172°; C5 on C6 axial; C3 on C11 equatorial", "energy_above_the_lowest_kcal_per_mol": 0.99}
{"conformer": "5", "shape": "H12-O1-N2-C3 -125°; O1-N2-C3-C4 -57°; C5 on C6 axial; C3 on C11 equatorial", "energy_above_the_lowest_kcal_per_mol": 1.42}